**Geometry (calculated, isolated molecules, Å, at the energy minimum)**

COC(=O)c1ccc(NC(C)=O)c(C(=O)O[C@H]2CCCO2)c1, C15H17NO6:

39
COC(=O)c1ccc(NC(C)=O)c(C(=O)O[C@H]2CCCO2)c1
H -1.46 -0.09 0.59
C 0.29 2.64 1.50
H -3.87 2.96 3.61
H -1.87 -3.70 0.20
H 0.56 -3.56 -1.02
N 2.98 0.66 -0.09
O -0.44 -2.78 -2.58
H -3.35 4.65 3.42
C 5.32 0.57 -0.65
H 5.95 1.25 -1.22
H -1.55 -4.81 -1.15
O 1.81 -1.58 -0.90
C -0.80 1.79 1.35
C -1.82 -2.73 -3.00
C -3.49 3.70 2.92
H 5.00 -0.25 -1.29
H 0.16 3.60 1.99
H -1.95 -3.47 -3.78
C -0.37 -3.05 -1.23
H 2.39 2.95 1.15
H -2.03 -1.74 -3.41
H -2.99 -2.12 -1.27
C -2.16 2.13 1.82
O 4.32 2.46 0.39
C 0.77 -1.13 -0.43
C 1.74 1.06 0.40
H 5.92 0.17 0.16
O -3.13 1.43 1.67
C -0.62 0.57 0.71
C -2.66 -3.04 -1.76
H -3.53 -3.64 -1.99
H 2.97 -0.25 -0.52
C 4.17 1.35 -0.07
O -2.20 3.32 2.44
C -1.65 -3.77 -0.86
O -0.38 -1.81 -0.47
C 1.55 2.29 1.04
C 0.64 0.18 0.24
H -4.18 3.80 2.08

Rotational constants (GHz): 0.250, 0.220, 0.121

COC(=O)c1ccc(NC(C)=O)cc1C, C11H13NO3:

28
COC(=O)c1ccc(NC(C)=O)cc1C
C 4.26 -1.89 -2.25
H 5.04 -1.40 -2.82
C 1.17 -0.57 -0.51
C -1.15 0.59 0.54
H -0.62 -2.08 2.65
H -3.78 3.34 1.77
C 3.14 -0.90 -2.02
C -1.21 -1.21 2.37
N 2.32 -1.22 -0.96
O -2.77 2.28 0.30
H 3.88 -2.74 -2.81
C -0.61 -0.56 1.16
H -4.13 3.74 0.07
H -2.24 -1.52 2.19
H 1.11 0.99 -1.99
O 2.96 0.06 -2.74
C -2.37 1.24 1.06
C -0.52 1.12 -0.59
C -3.94 2.94 0.77
H 4.68 -2.26 -1.31
C 0.63 0.56 -1.12
H -0.94 1.99 -1.06
H -1.24 -0.52 3.21
H 0.96 -1.99 1.08
H 2.59 -2.04 -0.44
H -4.78 2.25 0.80
C 0.54 -1.11 0.61
O -2.98 0.90 2.05

Rotational constants (GHz): 1.512, 0.273, 0.232

COC(=O)c1ccc(NN)cc1C(=O)N(C1CCCC1)C(F)(F)F, C15H18F3N3O3:

42
COC(=O)c1ccc(NN)cc1C(=O)N(C1CCCC1)C(F)(F)F
C -0.54 -0.09 0.02
F 1.65 -1.60 0.75
H -1.21 -0.78 -2.50
H 3.80 2.62 -3.23
H -3.24 -3.03 -2.88
C -3.74 -1.40 -1.55
H -3.37 -2.88 -0.02
C 0.19 0.78 2.20
C -2.96 -1.93 -0.35
H 1.14 3.58 4.65
H -4.79 -1.68 -1.53
C 0.46 0.66 0.85
F 1.16 -2.81 -0.95
H -3.67 -0.31 -1.57
H -3.24 -1.47 -3.69
H -0.23 1.39 4.62
C 0.67 -2.26 0.17
H -0.85 -2.45 -2.93
O -1.48 0.51 -0.45
F 0.35 -3.29 0.97
H 3.14 2.71 0.66
C 0.98 1.59 3.02
C 3.08 1.84 -3.00
H -0.66 0.25 2.63
H 2.68 2.92 3.06
O 1.30 0.33 -1.85
N 1.17 2.71 5.17
N 0.71 1.64 4.38
H 3.50 0.86 -3.16
N -0.47 -1.47 -0.09
C -1.53 -1.81 -2.37
C 1.53 1.36 0.28
H -1.29 -3.22 -0.76
C 2.05 2.29 2.45
C 1.82 1.17 -1.15
C 2.31 2.17 1.09
C -2.99 -1.97 -2.76
H 2.13 2.53 5.43
H 2.19 1.95 -3.61
O 2.75 2.02 -1.61
C -1.52 -2.17 -0.87
H -2.98 -1.25 0.49

Rotational constants (GHz): 0.313, 0.179, 0.149

COC(=O)c1ccc(NN)cc1S(=O)(=O)[C@H]1CCCN1C, C13H19N3O4S:

40
COC(=O)c1ccc(NN)cc1S(=O)(=O)[C@H]1CCCN1C
S 0.18 1.13 1.20
H 1.29 -0.89 1.57
H 0.31 0.48 3.80
O 2.78 -0.41 -0.09
C -0.36 -2.34 0.34
H -2.60 -2.05 2.11
H -4.15 0.03 -2.34
H -2.75 0.82 -3.98
O 1.43 1.80 1.46
C 4.74 1.13 -0.87
C -1.40 -0.88 3.53
N -2.69 1.21 -3.05
H -1.24 -2.83 -0.08
H 0.28 -3.12 0.78
C 0.07 -0.49 3.38
H -0.45 0.84 -4.38
C -1.44 1.02 -2.47
N -3.80 0.98 -2.23
H 4.76 1.24 0.21
H 1.80 0.62 -3.41
O 3.40 1.34 -1.35
C -0.32 0.86 -3.30
O -1.05 1.71 1.67
C 2.50 0.49 -0.84
H -2.03 -0.02 3.33
H -1.16 -2.88 2.74
H 5.09 0.14 -1.14
C 1.14 0.75 -1.38
C 0.95 0.74 -2.76
C 0.02 0.93 -0.56
N -0.78 -1.36 1.31
H -1.63 -1.29 4.51
C -1.56 -1.91 2.42
C -1.25 1.07 -1.09
H 5.34 1.90 -1.35
C 0.29 -0.55 1.86
H 0.72 -1.23 3.85
H -2.09 1.23 -0.43
H 0.18 -1.86 -0.47
H -4.53 1.63 -2.48

Rotational constants (GHz): 0.314, 0.297, 0.189

COC(=O)c1ccc(OC(F)(F)F)c(N)c1CN, C10H11F3N2O3:

29
COC(=O)c1ccc(OC(F)(F)F)c(N)c1CN
H -0.40 -0.93 3.33
C 0.58 -0.43 0.24
C -1.35 0.10 -1.14
C -0.28 -0.60 1.35
H 2.54 -0.82 -0.51
C 1.11 0.46 -4.44
C 0.91 0.32 -2.13
O -2.48 -0.66 2.27
O 0.33 0.07 -3.31
H 2.05 -0.09 -4.47
H 2.64 1.14 0.89
F -2.01 1.25 3.31
H 1.33 1.53 -4.40
C 0.03 -0.04 -0.98
H -1.76 0.38 -2.10
H -3.27 0.00 -0.16
C -2.20 -0.10 -0.06
C -2.97 0.43 2.89
C -1.65 -0.42 1.16
H 1.15 -0.57 2.75
H 2.09 -1.72 0.94
H 0.51 0.22 -5.31
C 2.03 -0.75 0.44
H 3.61 -0.00 1.51
F -3.78 1.14 2.11
N 0.25 -1.00 2.56
O 2.01 0.82 -2.02
F -3.66 0.02 3.94
N 2.64 0.24 1.35

Rotational constants (GHz): 0.794, 0.231, 0.193

COC(=O)c1ccc(OC(F)(F)F)c(S(=O)(=O)c2ccccc2)c1, C15H11F3O5S:

35
COC(=O)c1ccc(OC(F)(F)F)c(S(=O)(=O)c2ccccc2)c1
C -0.89 1.20 0.48
C -1.97 1.55 -0.33
F -2.45 2.89 2.30
H 1.57 -0.44 -5.75
H 0.68 -4.43 1.60
C 0.61 0.03 -5.58
F -0.41 3.43 1.88
H 1.29 0.12 -1.87
O 2.69 -0.19 0.01
C -0.69 0.88 -2.26
H 0.57 1.00 -6.07
C 1.16 -1.09 1.88
O 0.51 0.19 -4.16
H 0.04 -4.12 3.97
C 0.37 0.52 -1.45
H 0.13 -1.87 5.00
H -2.68 1.66 -2.35
C -1.18 2.49 2.42
C 0.80 -0.90 3.22
C 0.40 -2.00 3.97
O 1.96 1.38 1.80
O -0.97 1.27 1.86
F -0.90 2.38 3.70
H -0.20 -0.59 -5.95
H -2.87 1.93 0.12
H 1.43 -2.47 0.26
C 0.71 -3.44 2.05
C 1.12 -2.35 1.29
C -1.86 1.39 -1.70
H 0.86 0.09 3.64
S 1.69 0.28 0.92
C 0.28 0.69 -0.07
C -0.64 0.73 -3.75
C 0.35 -3.26 3.38
O -1.54 1.06 -4.48

Rotational constants (GHz): 0.289, 0.169, 0.127